Conformers (computed, isolated molecules, atoms numbered as in the SMILES, hydrogens last, ±0.1 kcal/mol)

Nc1ccc(-c2ccc(B(O)O)cc2)cc1:

conformer: shape | energy above the lowest (kcal/mol)
1: H17-N1-C2-C3 157°; C4-C5-C6-C7 -37°; C8-C9-B10-O11 -3°; C9-B10-O11-H23 180°; C9-B10-O12-H24 -1° | 0.00
2: H17-N1-C2-C3 26°; C4-C5-C6-C7 -143°; C8-C9-B10-O11 0°; C9-B10-O11-H23 -180°; C9-B10-O12-H24 -180° | 2.15
3: H17-N1-C2-C3 -26°; C4-C5-C6-C7 -37°; C8-C9-B10-O11 -28°; C9-B10-O11-H23 -5°; C9-B10-O12-H24 -5° | 2.47
4: H17-N1-C2-C3 -158°; C4-C5-C6-C7 -144°; C8-C9-B10-O11 -27°; C9-B10-O11-H23 -6°; C9-B10-O12-H24 -6° | 2.47

Nc1ccc(-c2ccc(C3CC3)cc2)cc1:

1: H17-N1-C2-C3 -156°; C4-C5-C6-C7 -37°; C8-C9-C10-C11 -146° | 0.00
2: H17-N1-C2-C3 -27°; C4-C5-C6-C7 -143°; C8-C9-C10-C11 -47° | 0.92
3: H17-N1-C2-C3 157°; C4-C5-C6-C7 91°; C8-C9-C10-C11 -56° | 3.36